Conformers (computed, gas phase, atoms numbered as in the SMILES, hydrogens last, ±0.1 kcal/mol)

**C=CCN(C)C(=O)CNC(C)=O**

conformer: shape | relative energy (kcal/mol)
1: C1-C2-C3-N4 116°; C2-C3-N4-C5 -81°; C3-N4-C6-O7 1°; N4-C6-C8-N9 -177°; C6-C8-N9-C10 179° | 0.00
2: C1-C2-C3-N4 116°; C2-C3-N4-C5 -76°; C3-N4-C6-O7 6°; N4-C6-C8-N9 -179°; C6-C8-N9-C10 -177° | 0.00
3: C1-C2-C3-N4 10°; C2-C3-N4-C5 81°; C3-N4-C6-O7 3°; N4-C6-C8-N9 178°; C6-C8-N9-C10 180° | 0.25
4: C1-C2-C3-N4 118°; C2-C3-N4-C5 -76°; C3-N4-C6-O7 -176°; N4-C6-C8-N9 -177°; C6-C8-N9-C10 173° | 0.32
5: C1-C2-C3-N4 111°; C2-C3-N4-C5 79°; C3-N4-C6-O7 -7°; N4-C6-C8-N9 179°; C6-C8-N9-C10 -178° | 1.14

**CCc1cc(CO)on1**

1: C1-C2-C3-C4 61°; C4-C5-C6-O7 15°; C5-C6-O7-H18 66° | 0.00
2: C1-C2-C3-C4 63°; C4-C5-C6-O7 4°; C5-C6-O7-H18 -177° | 0.52

**COCC/C(=N/O)C1CCC1**

1: C1-O2-C3-C4 -176°; O2-C3-C4-C5 65°; C3-C4-C5-N6 88°; C5-N6-O7-H19 -177°; C4-C5-C8-C9 104° | 0.00
2: C1-O2-C3-C4 179°; O2-C3-C4-C5 175°; C3-C4-C5-N6 108°; C5-N6-O7-H19 180°; C4-C5-C8-C9 -105° | 0.36
3: C1-O2-C3-C4 178°; O2-C3-C4-C5 -63°; C3-C4-C5-N6 -98°; C5-N6-O7-H19 179°; C4-C5-C8-C9 28° | 0.45
4: C1-O2-C3-C4 178°; O2-C3-C4-C5 174°; C3-C4-C5-N6 99°; C5-N6-O7-H19 -178°; C4-C5-C8-C9 -5° | 0.66
5: C1-O2-C3-C4 -65°; O2-C3-C4-C5 -49°; C3-C4-C5-N6 116°; C5-N6-O7-H19 -180°; C4-C5-C8-C9 -121° | 0.80

**COCC/C(=N\O)C1CCC1**

1: C1-O2-C3-C4 179°; O2-C3-C4-C5 -64°; C3-C4-C5-N6 -82°; C5-N6-O7-H19 -179°; C4-C5-C8-C9 66° | 0.00
2: C1-O2-C3-C4 -180°; O2-C3-C4-C5 -177°; C3-C4-C5-N6 -82°; C5-N6-O7-H19 -178°; C4-C5-C8-C9 69° | 0.88
3: C1-O2-C3-C4 179°; O2-C3-C4-C5 179°; C3-C4-C5-N6 79°; C5-N6-O7-H19 177°; C4-C5-C8-C9 174° | 0.93
4: C1-O2-C3-C4 -179°; O2-C3-C4-C5 62°; C3-C4-C5-N6 -151°; C5-N6-O7-H19 177°; C4-C5-C8-C9 67° | 1.34
5: C1-O2-C3-C4 75°; O2-C3-C4-C5 175°; C3-C4-C5-N6 78°; C5-N6-O7-H19 178°; C4-C5-C8-C9 44° | 1.51